# Computed vibrations (gas phase, harmonic)

## C=C/C=C/[C@@H]1CO1, C6H8O

Vibrational wavenumbers, cm⁻¹: 72, 135, 179, 188, 329, 401, 444, 534, 663, 826, 863, 871, 926, 948, 972, 974, 1031, 1096, 1137, 1162, 1176, 1219, 1267, 1279, 1317, 1325, 1414, 1468, 1529, 1655, 1710, 3108, 3138, 3142, 3148, 3158, 3162, 3203, 3245
Zero-point energy: 77.8 kcal/mol
Entropy at 298.15 K (vibrations below 60 cm^-1 counted as 60): 352.0 J/(mol K)
Rotational constants (GHz): 14.075, 1.000, 0.996

## C=C/C=C\[C@@H]1CO1, C6H8O

Vibrational wavenumbers, cm⁻¹: 56, 126, 156, 254, 341, 358, 474, 651, 675, 809, 842, 847, 927, 930, 960, 982, 1024, 1074, 1102, 1158, 1169, 1209, 1273, 1281, 1330, 1367, 1422, 1489, 1527, 1645, 1704, 3108, 3148, 3153, 3163, 3175, 3183, 3205, 3246
Zero-point energy: 78.0 kcal/mol
Entropy at 298.15 K (vibrations below 60 cm^-1 counted as 60): 352.7 J/(mol K)
Rotational constants (GHz): 9.694, 1.169, 1.121

## O=C(OCO[C@@H]1SCN[C@@H]2OCC[C@@H]21)c1cncc(Cl)c1, C13H15ClN2O4S

Vibrational wavenumbers, cm⁻¹: 12, 17, 26, 52, 65, 83, 119, 130, 138, 177, 196, 202, 220, 252, 268, 319, 333, 336, 372, 398, 439, 444, 459, 473, 480, 522, 580, 608, 656, 671, 690, 705, 718, 771, 778, 785, 818, 820, 872, 916, 926, 931, 933, 954, 970, 978, 991, 998, 1040, 1041, 1051, 1082, 1120, 1123, 1133, 1167, 1172, 1181, 1199, 1208, 1212, 1238, 1250, 1251, 1270, 1291, 1297, 1308, 1317, 1323, 1340, 1342, 1377, 1388, 1397, 1434, 1443, 1458, 1465, 1473, 1495, 1512, 1526, 1532, 1606, 1632, 1781, 2979, 3045, 3053, 3066, 3069, 3083, 3091, 3106, 3126, 3154, 3155, 3192, 3202, 3223, 3562
Zero-point energy: 176.1 kcal/mol
Entropy at 298.15 K (vibrations below 60 cm^-1 counted as 60): 592.2 J/(mol K)
Rotational constants (GHz): 0.482, 0.122, 0.107

## O=C(OCO[C@@H]1SCN[C@@H]2OCC[C@H]21)c1cncc(Cl)c1, C13H15ClN2O4S

Vibrational wavenumbers, cm⁻¹: 15, 17, 28, 51, 73, 80, 89, 123, 141, 160, 195, 204, 221, 254, 282, 308, 328, 353, 364, 383, 422, 429, 437, 476, 490, 509, 550, 594, 645, 661, 664, 682, 705, 773, 776, 787, 822, 842, 866, 911, 927, 950, 959, 962, 986, 995, 999, 1027, 1040, 1097, 1104, 1110, 1119, 1122, 1140, 1146, 1175, 1183, 1200, 1207, 1211, 1215, 1248, 1254, 1282, 1295, 1305, 1311, 1318, 1332, 1341, 1357, 1371, 1397, 1405, 1426, 1449, 1452, 1477, 1478, 1494, 1508, 1519, 1538, 1606, 1633, 1778, 2943, 3047, 3055, 3061, 3067, 3069, 3078, 3100, 3132, 3141, 3160, 3191, 3211, 3218, 3512
Zero-point energy: 176.0 kcal/mol
Entropy at 298.15 K (vibrations below 60 cm^-1 counted as 60): 596.2 J/(mol K)
Rotational constants (GHz): 0.498, 0.116, 0.102